A molecule relaxed and distorted, calculated positions (Å). Atoms in the order of the SMILES, hydrogens last

**C=CCC[C@H](O)C(N)=O**

Relaxed:
C1: at (1.289, -1.892, 0.883)
C2: at (0.036, -1.539, 1.177)
C3: at (-0.406, -0.134, 1.461)
C4: at (-1.431, 0.411, 0.462)
C5: at (-0.881, 0.639, -0.943)
O6: at (-0.555, -0.557, -1.633)
C7: at (0.282, 1.631, -0.906)
N8: at (1.376, 1.254, -1.609)
O9: at (0.204, 2.673, -0.281)
H10: at (2.078, -1.153, 0.833)
H11: at (1.555, -2.923, 0.691)
H12: at (-0.732, -2.304, 1.215)
H13: at (-0.862, -0.110, 2.453)
H14: at (0.461, 0.528, 1.496)
H15: at (-1.798, 1.369, 0.826)
H16: at (-2.282, -0.267, 0.383)
H17: at (-1.655, 1.121, -1.542)
H18: at (-0.097, -1.137, -1.014)
H19: at (1.305, 0.460, -2.219)
H20: at (2.110, 1.927, -1.732)

97.8 kcal/mol higher:
C1: at (1.386, -1.928, 0.938)
C2: at (0.113, -1.579, 1.298)
C3: at (-0.475, -0.046, 1.445)
C4: at (-1.400, 0.431, 0.350)
C5: at (-0.847, 0.716, -0.993)
O6: at (-0.529, -0.573, -1.572)
C7: at (0.181, 1.599, -0.871)
N8: at (1.399, 1.298, -1.519)
O9: at (0.177, 2.572, -0.427)
H10: at (2.074, -1.261, 0.749)
H11: at (1.611, -2.948, 0.638)
H12: at (-0.757, -2.217, 1.180)
H13: at (-0.994, -0.189, 2.550)
H14: at (0.449, 0.526, 1.474)
H15: at (-1.814, 1.374, 0.762)
H16: at (-2.268, -0.213, 0.371)
H17: at (-1.590, 1.238, -1.517)
H18: at (-0.104, -1.175, -1.107)
H19: at (1.414, 0.541, -2.181)
H20: at (2.270, 1.999, -1.710)